Calculated acidities (isolated molecules, 298.15 K, ±2 kJ/mol):

NC(=O)COC(=O)C(O)CO:

ion formed: atom | deprotonation enthalpy (kJ/mol)
[NH-]C(=O)COC(=O)C(O)CO: N | 1447
NC(=O)COC(=O)C([O-])CO: O | 1454
NC(=O)COC(=O)[C-](O)CO: C | 1487
NC(=O)[CH-]OC(=O)C(O)CO: C | 1500

CC(N)(C#N)C(F)F:

CC([NH-])(C#N)C(F)F: N | 1538